Electron affinities of radicals, computed (gas phase, 298.15 K, ±0.02 eV)

{"radical": "[O]C(=O)c1ccc(CO)cc1", "anion": "O=C([O-])c1ccc(CO)cc1", "electron_affinity_ev": 3.712}
{"radical": "[O]Cc1ccc(C(=O)O)cc1", "anion": "O=C(O)c1ccc(C[O-])cc1", "electron_affinity_ev": 2.433}
{"radical": "O=S(=O)([CH]C1CC1)NCc1ccccc1", "anion": "O=S(=O)([CH-]C1CC1)NCc1ccccc1", "electron_affinity_ev": 1.988}
{"radical": "O=S(=O)(CC1CC1)[N]Cc1ccccc1", "anion": "O=S(=O)(CC1CC1)[N-]Cc1ccccc1", "electron_affinity_ev": 3.080}
{"radical": "Cc1ccc(C2CC[C]2C#N)cc1", "anion": "Cc1ccc(C2CC[C-]2C#N)cc1", "electron_affinity_ev": 1.539}
{"radical": "[CH2]C(=O)NCP(C)C", "anion": "[CH2-]C(=O)NCP(C)C", "electron_affinity_ev": 1.638}
{"radical": "CC(=O)[N]CP(C)C", "anion": "CC(=O)[N-]CP(C)C", "electron_affinity_ev": 2.709}
{"radical": "[CH2]C(=O)Oc1ccc(SC)[nH]1", "anion": "[CH2-]C(=O)Oc1ccc(SC)[nH]1", "electron_affinity_ev": 2.490}
{"radical": "CSC1=CC=C(OC(C)=O)[N]1", "anion": "CSc1ccc(OC(C)=O)[n-]1", "electron_affinity_ev": 2.322}
{"radical": "O=C1[CH]C([N+](=O)[O-])CCN1CO", "anion": "O=C1[CH-]C([N+](=O)[O-])CCN1CO", "electron_affinity_ev": 2.606}
{"radical": "[O]CN1CCC([N+](=O)[O-])CC1=O", "anion": "O=C1CC([N+](=O)[O-])CCN1C[O-]", "electron_affinity_ev": 2.829}